## Computed bond dissociation enthalpies (isolated molecules, 298.15 K, ±2 kJ/mol)

### CS(=O)(=O)c1cc(CN)nc(C(=O)O)c1

{"bond": "C-S", "radicals_formed": "[CH3] (methyl radical) + NCc1cc([S](=O)=O)cc(C(=O)O)n1", "bond_dissociation_enthalpy_kj_per_mol": 303}
{"bond": "C-N", "radicals_formed": "[CH2]c1cc(S(C)(=O)=O)cc(C(=O)O)n1 + [NH2] (amino radical)", "bond_dissociation_enthalpy_kj_per_mol": 315}
{"bond": "C-H", "radicals_formed": "CS(=O)(=O)c1cc([CH]N)nc(C(=O)O)c1 + [H] (hydrogen atom)", "bond_dissociation_enthalpy_kj_per_mol": 316}
{"bond": "C-S", "radicals_formed": "C[S](=O)=O + NCc1c[c]cc(C(=O)O)n1", "bond_dissociation_enthalpy_kj_per_mol": 331}
{"bond": "C-C", "radicals_formed": "CS(=O)(=O)c1c[c]nc(C(=O)O)c1 + [CH2]N", "bond_dissociation_enthalpy_kj_per_mol": 399}
{"bond": "N-H", "radicals_formed": "CS(=O)(=O)c1cc(C[NH])nc(C(=O)O)c1 + [H] (hydrogen atom)", "bond_dissociation_enthalpy_kj_per_mol": 419}
{"bond": "C-C", "radicals_formed": "CS(=O)(=O)c1c[c]nc(CN)c1 + O=[C]O", "bond_dissociation_enthalpy_kj_per_mol": 424}
{"bond": "C-H", "radicals_formed": "[CH2]S(=O)(=O)c1cc(CN)nc(C(=O)O)c1 + [H] (hydrogen atom)", "bond_dissociation_enthalpy_kj_per_mol": 438}
{"bond": "C-O", "radicals_formed": "CS(=O)(=O)c1cc([C]=O)nc(CN)c1 + [OH] (hydroxyl radical)", "bond_dissociation_enthalpy_kj_per_mol": 470}
{"bond": "O-H", "radicals_formed": "CS(=O)(=O)c1cc(CN)nc(C([O])=O)c1 + [H] (hydrogen atom)", "bond_dissociation_enthalpy_kj_per_mol": 470}
{"bond": "C-H", "radicals_formed": "CS(=O)(=O)c1[c]c(CN)nc(C(=O)O)c1 + [H] (hydrogen atom)", "bond_dissociation_enthalpy_kj_per_mol": 485}
{"bond": "C-H", "radicals_formed": "CS(=O)(=O)c1[c]c(C(=O)O)nc(CN)c1 + [H] (hydrogen atom)", "bond_dissociation_enthalpy_kj_per_mol": 490}

### CSCC=Cc1cccc(C(C)=O)c1

{"bond": "C-S", "radicals_formed": "C[S] + [CH2]C=Cc1cccc(C(C)=O)c1", "bond_dissociation_enthalpy_kj_per_mol": 232}
{"bond": "C-S", "radicals_formed": "[CH3] (methyl radical) + CC(=O)c1cccc(C=CC[S])c1", "bond_dissociation_enthalpy_kj_per_mol": 314}
{"bond": "C-H", "radicals_formed": "CS[CH]C=Cc1cccc(C(C)=O)c1 + [H] (hydrogen atom)", "bond_dissociation_enthalpy_kj_per_mol": 331}
{"bond": "C-C", "radicals_formed": "CSCC=Cc1cccc([C]=O)c1 + [CH3] (methyl radical)", "bond_dissociation_enthalpy_kj_per_mol": 356}
{"bond": "C-H", "radicals_formed": "[CH2]SCC=Cc1cccc(C(C)=O)c1 + [H] (hydrogen atom)", "bond_dissociation_enthalpy_kj_per_mol": 394}
{"bond": "C-C", "radicals_formed": "[CH2]SC + [CH]=Cc1cccc(C(C)=O)c1", "bond_dissociation_enthalpy_kj_per_mol": 401}
{"bond": "C-H", "radicals_formed": "[CH2]C(=O)c1cccc(C=CCSC)c1 + [H] (hydrogen atom)", "bond_dissociation_enthalpy_kj_per_mol": 404}
{"bond": "C-C", "radicals_formed": "CSCC=Cc1c[c]ccc1 + C[C]=O (acetyl radical)", "bond_dissociation_enthalpy_kj_per_mol": 409}
{"bond": "C-H", "radicals_formed": "CSCC=[C]c1cccc(C(C)=O)c1 + [H] (hydrogen atom)", "bond_dissociation_enthalpy_kj_per_mol": 438}
{"bond": "C-H", "radicals_formed": "CSC[C]=Cc1cccc(C(C)=O)c1 + [H] (hydrogen atom)", "bond_dissociation_enthalpy_kj_per_mol": 457}
{"bond": "C-H", "radicals_formed": "CSCC=Cc1[c]c(C(C)=O)ccc1 + [H] (hydrogen atom)", "bond_dissociation_enthalpy_kj_per_mol": 466}
{"bond": "C-H", "radicals_formed": "CSCC=Cc1cc[c]c(C(C)=O)c1 + [H] (hydrogen atom)", "bond_dissociation_enthalpy_kj_per_mol": 470}
{"bond": "C-H", "radicals_formed": "CSCC=Cc1[c]ccc(C(C)=O)c1 + [H] (hydrogen atom)", "bond_dissociation_enthalpy_kj_per_mol": 470}
{"bond": "C-H", "radicals_formed": "CSCC=Cc1c[c]cc(C(C)=O)c1 + [H] (hydrogen atom)", "bond_dissociation_enthalpy_kj_per_mol": 472}
{"bond": "C-C", "radicals_formed": "[CH]=CCSC + CC(=O)c1c[c]ccc1", "bond_dissociation_enthalpy_kj_per_mol": 491}

### C#CCC(=O)Nc1cccc(S)c1

{"bond": "C-C", "radicals_formed": "C#C[CH2] + O=[C]Nc1cccc(S)c1", "bond_dissociation_enthalpy_kj_per_mol": 324}
{"bond": "S-H", "radicals_formed": "C#CCC(=O)Nc1cccc([S])c1 + [H] (hydrogen atom)", "bond_dissociation_enthalpy_kj_per_mol": 338}
{"bond": "C-H", "radicals_formed": "C#C[CH]C(=O)Nc1cccc(S)c1 + [H] (hydrogen atom)", "bond_dissociation_enthalpy_kj_per_mol": 361}
{"bond": "C-N", "radicals_formed": "C#CC[C]=O + [NH]c1cccc(S)c1", "bond_dissociation_enthalpy_kj_per_mol": 365}
{"bond": "C-S", "radicals_formed": "C#CCC(=O)Nc1c[c]ccc1 + [SH] (sulfanyl radical)", "bond_dissociation_enthalpy_kj_per_mol": 368}
{"bond": "N-H", "radicals_formed": "C#CCC(=O)[N]c1cccc(S)c1 + [H] (hydrogen atom)", "bond_dissociation_enthalpy_kj_per_mol": 414}
{"bond": "C-H", "radicals_formed": "C#CCC(=O)Nc1c[c]cc(S)c1 + [H] (hydrogen atom)", "bond_dissociation_enthalpy_kj_per_mol": 472}
{"bond": "C-H", "radicals_formed": "C#CCC(=O)Nc1[c]c(S)ccc1 + [H] (hydrogen atom)", "bond_dissociation_enthalpy_kj_per_mol": 474}
{"bond": "C-N", "radicals_formed": "C#CCC([NH])=O + Sc1c[c]ccc1", "bond_dissociation_enthalpy_kj_per_mol": 474}
{"bond": "C-H", "radicals_formed": "C#CCC(=O)Nc1[c]ccc(S)c1 + [H] (hydrogen atom)", "bond_dissociation_enthalpy_kj_per_mol": 477}
{"bond": "C-H", "radicals_formed": "C#CCC(=O)Nc1cc[c]c(S)c1 + [H] (hydrogen atom)", "bond_dissociation_enthalpy_kj_per_mol": 477}
{"bond": "C-C", "radicals_formed": "[C]#C + [CH2]C(=O)Nc1cccc(S)c1", "bond_dissociation_enthalpy_kj_per_mol": 510}
{"bond": "C-H", "radicals_formed": "[C]#CCC(=O)Nc1cccc(S)c1 + [H] (hydrogen atom)", "bond_dissociation_enthalpy_kj_per_mol": 559}

### CC(=O)Nc1cnccc1C

{"bond": "C-N", "radicals_formed": "C[C]=O (acetyl radical) + Cc1ccncc1[NH]", "bond_dissociation_enthalpy_kj_per_mol": 339}
{"bond": "C-C", "radicals_formed": "[CH3] (methyl radical) + Cc1ccncc1N[C]=O", "bond_dissociation_enthalpy_kj_per_mol": 370}
{"bond": "C-H", "radicals_formed": "[CH2]c1ccncc1NC(C)=O + [H] (hydrogen atom)", "bond_dissociation_enthalpy_kj_per_mol": 383}
{"bond": "N-H", "radicals_formed": "CC(=O)[N]c1cnccc1C + [H] (hydrogen atom)", "bond_dissociation_enthalpy_kj_per_mol": 399}
{"bond": "C-H", "radicals_formed": "[CH2]C(=O)Nc1cnccc1C + [H] (hydrogen atom)", "bond_dissociation_enthalpy_kj_per_mol": 416}
{"bond": "C-C", "radicals_formed": "CC(=O)Nc1[c]ccnc1 + [CH3] (methyl radical)", "bond_dissociation_enthalpy_kj_per_mol": 433}
{"bond": "C-H", "radicals_formed": "CC(=O)Nc1[c]nccc1C + [H] (hydrogen atom)", "bond_dissociation_enthalpy_kj_per_mol": 446}
{"bond": "C-H", "radicals_formed": "CC(=O)Nc1cn[c]cc1C + [H] (hydrogen atom)", "bond_dissociation_enthalpy_kj_per_mol": 452}
{"bond": "C-N", "radicals_formed": "CC([NH])=O + Cc1[c]cncc1", "bond_dissociation_enthalpy_kj_per_mol": 456}
{"bond": "C-H", "radicals_formed": "CC(=O)Nc1cnc[c]c1C + [H] (hydrogen atom)", "bond_dissociation_enthalpy_kj_per_mol": 473}

### CC(C)c1cccc(CCC(=O)O)c1

{"bond": "C-C", "radicals_formed": "[CH2]c1cccc(C(C)C)c1 + [CH2]C(=O)O", "bond_dissociation_enthalpy_kj_per_mol": 312}
{"bond": "C-C", "radicals_formed": "[CH3] (methyl radical) + C[CH]c1cccc(CCC(=O)O)c1", "bond_dissociation_enthalpy_kj_per_mol": 322}
{"bond": "C-H", "radicals_formed": "C[C](C)c1cccc(CCC(=O)O)c1 + [H] (hydrogen atom)", "bond_dissociation_enthalpy_kj_per_mol": 364}
{"bond": "C-H", "radicals_formed": "CC(C)c1cccc([CH]CC(=O)O)c1 + [H] (hydrogen atom)", "bond_dissociation_enthalpy_kj_per_mol": 373}
{"bond": "C-C", "radicals_formed": "[CH2]Cc1cccc(C(C)C)c1 + O=[C]O", "bond_dissociation_enthalpy_kj_per_mol": 393}
{"bond": "C-H", "radicals_formed": "CC(C)c1cccc(C[CH]C(=O)O)c1 + [H] (hydrogen atom)", "bond_dissociation_enthalpy_kj_per_mol": 394}
{"bond": "C-C", "radicals_formed": "C[CH]C (isopropyl radical) + O=C(O)CCc1c[c]ccc1", "bond_dissociation_enthalpy_kj_per_mol": 422}
{"bond": "C-H", "radicals_formed": "[CH2]C(C)c1cccc(CCC(=O)O)c1 + [H] (hydrogen atom)", "bond_dissociation_enthalpy_kj_per_mol": 425}
{"bond": "C-C", "radicals_formed": "CC(C)c1c[c]ccc1 + [CH2]CC(=O)O", "bond_dissociation_enthalpy_kj_per_mol": 431}
{"bond": "C-O", "radicals_formed": "CC(C)c1cccc(CC[C]=O)c1 + [OH] (hydroxyl radical)", "bond_dissociation_enthalpy_kj_per_mol": 458}
{"bond": "O-H", "radicals_formed": "CC(C)c1cccc(CCC([O])=O)c1 + [H] (hydrogen atom)", "bond_dissociation_enthalpy_kj_per_mol": 459}
{"bond": "C-H", "radicals_formed": "CC(C)c1[c]c(CCC(=O)O)ccc1 + [H] (hydrogen atom)", "bond_dissociation_enthalpy_kj_per_mol": 469}
{"bond": "C-H", "radicals_formed": "CC(C)c1c[c]cc(CCC(=O)O)c1 + [H] (hydrogen atom)", "bond_dissociation_enthalpy_kj_per_mol": 470}
{"bond": "C-H", "radicals_formed": "CC(C)c1[c]ccc(CCC(=O)O)c1 + [H] (hydrogen atom)", "bond_dissociation_enthalpy_kj_per_mol": 471}
{"bond": "C-H", "radicals_formed": "CC(C)c1cc[c]c(CCC(=O)O)c1 + [H] (hydrogen atom)", "bond_dissociation_enthalpy_kj_per_mol": 471}

### CN(CCN)C(=O)CC#N

{"bond": "C-C", "radicals_formed": "[CH2]N(C)C(=O)CC#N + [CH2]N", "bond_dissociation_enthalpy_kj_per_mol": 321}
{"bond": "C-C", "radicals_formed": "CN([C]=O)CCN + [CH2]C#N", "bond_dissociation_enthalpy_kj_per_mol": 323}
{"bond": "C-N", "radicals_formed": "[CH2]CN(C)C(=O)CC#N + [NH2] (amino radical)", "bond_dissociation_enthalpy_kj_per_mol": 366}
{"bond": "C-N", "radicals_formed": "[CH3] (methyl radical) + N#CCC(=O)[N]CCN", "bond_dissociation_enthalpy_kj_per_mol": 375}
{"bond": "C-H", "radicals_formed": "CN(C[CH]N)C(=O)CC#N + [H] (hydrogen atom)", "bond_dissociation_enthalpy_kj_per_mol": 378}
{"bond": "C-N", "radicals_formed": "C[N]C(=O)CC#N + [CH2]CN", "bond_dissociation_enthalpy_kj_per_mol": 386}
{"bond": "C-H", "radicals_formed": "CN(CCN)C(=O)[CH]C#N + [H] (hydrogen atom)", "bond_dissociation_enthalpy_kj_per_mol": 388}
{"bond": "C-H", "radicals_formed": "[CH2]N(CCN)C(=O)CC#N + [H] (hydrogen atom)", "bond_dissociation_enthalpy_kj_per_mol": 389}
{"bond": "C-N", "radicals_formed": "C[N]CCN + N#CC[C]=O", "bond_dissociation_enthalpy_kj_per_mol": 390}
{"bond": "C-H", "radicals_formed": "CN([CH]CN)C(=O)CC#N + [H] (hydrogen atom)", "bond_dissociation_enthalpy_kj_per_mol": 394}
{"bond": "N-H", "radicals_formed": "CN(CC[NH])C(=O)CC#N + [H] (hydrogen atom)", "bond_dissociation_enthalpy_kj_per_mol": 416}
{"bond": "C-C", "radicals_formed": "[CH2]C(=O)N(C)CCN + [C]#N", "bond_dissociation_enthalpy_kj_per_mol": 486}

### C=CCOCc1ccncc1

{"bond": "C-O", "radicals_formed": "[CH2]C=C (allyl radical) + [O]Cc1ccncc1", "bond_dissociation_enthalpy_kj_per_mol": 296}
{"bond": "C-O", "radicals_formed": "C=CC[O] + [CH2]c1ccncc1", "bond_dissociation_enthalpy_kj_per_mol": 309}
{"bond": "C-H", "radicals_formed": "C=C[CH]OCc1ccncc1 + [H] (hydrogen atom)", "bond_dissociation_enthalpy_kj_per_mol": 338}
{"bond": "C-H", "radicals_formed": "C=CCO[CH]c1ccncc1 + [H] (hydrogen atom)", "bond_dissociation_enthalpy_kj_per_mol": 346}
{"bond": "C-C", "radicals_formed": "[CH]=C (vinyl radical) + [CH2]OCc1ccncc1", "bond_dissociation_enthalpy_kj_per_mol": 408}
{"bond": "C-C", "radicals_formed": "[CH2]OCC=C + [c]1ccncc1", "bond_dissociation_enthalpy_kj_per_mol": 414}
{"bond": "C-H", "radicals_formed": "C=CCOCc1c[c]ncc1 + [H] (hydrogen atom)", "bond_dissociation_enthalpy_kj_per_mol": 449}
{"bond": "C-H", "radicals_formed": "C=[C]COCc1ccncc1 + [H] (hydrogen atom)", "bond_dissociation_enthalpy_kj_per_mol": 457}
{"bond": "C-H", "radicals_formed": "[CH]=CCOCc1ccncc1 + [H] (hydrogen atom)", "bond_dissociation_enthalpy_kj_per_mol": 466}
{"bond": "C-H", "radicals_formed": "C=CCOCc1[c]cncc1 + [H] (hydrogen atom)", "bond_dissociation_enthalpy_kj_per_mol": 473}

### NC(=O)C1=NOCC1

{"bond": "C-H", "radicals_formed": "NC(=O)C1=NOC[CH]1 + [H] (hydrogen atom)", "bond_dissociation_enthalpy_kj_per_mol": 351}
{"bond": "C-H", "radicals_formed": "NC(=O)C1=NO[CH]C1 + [H] (hydrogen atom)", "bond_dissociation_enthalpy_kj_per_mol": 393}
{"bond": "C-N", "radicals_formed": "[NH2] (amino radical) + O=[C]C1=NOCC1", "bond_dissociation_enthalpy_kj_per_mol": 431}
{"bond": "C-C", "radicals_formed": "N[C]=O + [C]1=NOCC1", "bond_dissociation_enthalpy_kj_per_mol": 435}
{"bond": "N-H", "radicals_formed": "[NH]C(=O)C1=NOCC1 + [H] (hydrogen atom)", "bond_dissociation_enthalpy_kj_per_mol": 485}